Calculated tautomeric equilibria (gas phase, 298.15 K, ±0.7 kcal/mol):

| tautomer A | tautomer B | ΔH (A to B) (kcal/mol) | ΔG (A to B) (kcal/mol) | B at equilibrium (%) |
| --- | --- | --- | --- | --- |
| O=C1CC(CO)CN1Cc1ccccc1 | OCC1C=C(O)N(Cc2ccccc2)C1 | 27.6 | 27.7 | <1 |